Enthalpies of isomers (computed, gas phase, 298.15 K)

C2H3Cl2F (±1 kJ/mol)

isomer: ΔH relative to the lowest isomer listed (kJ/mol)
F[C@@H](Cl)CCl: 0
FCC(Cl)Cl: 17

C5H9NO (±0.7 kJ/mol)

CC(=O)/C=C/CN: 0
CC(=O)/C=C\CN: 9

C7H6O3S (±2 kJ/mol)

CC(=O)c1ccc(C(=O)O)s1: 0
CC(=O)c1cscc1C(=O)O: 4
COC(=O)c1ccc(C=O)s1: 69
COC(=O)c1cscc1C=O: 75
C#Cc1ccc(S(C)(=O)=O)o1: 337

C11H13NO (±1 kJ/mol)

CC(=O)/C=N/Cc1ccc(C)cc1: 0
CC(=O)/C=N\Cc1ccc(C)cc1: 27

C8H19NOSi (±0.9 kJ/mol)

C[Si](C)(C)[C@@H]1COC[C@H]1CN: 0
C[Si](C)(C)[C@@H]1COC[C@@H]1CN: 7

C9H10F2O3S (±1 kJ/mol)

O=S(=O)(c1ccoc1)[C@H]1C[C@@H](C(F)F)C1: 0
O=S(=O)(c1ccoc1)[C@H]1C[C@H](C(F)F)C1: 0